Computed positions (Å) and forces (kJ/mol/Å, ±0.9), distorted molecules. Atoms in the order of the SMILES, hydrogens last

# CP(C)C(=O)CC(=O)S(C)(=O)=O

Energy above the relaxed shape: 27.0 kJ/mol

23
positions, forces
C 2.014 1.706 0.560 -1.0 -2.0 -3.5
P 0.432 1.974 1.458 -1.0 -0.2 -0.3
C -0.486 3.017 0.270 3.6 2.1 0.5
C -0.426 0.379 1.097 0.6 1.4 0.3
O -1.574 0.333 0.704 0.3 -0.7 0.3
C 0.310 -0.924 1.430 0.1 -0.3 -5.3
C -0.321 -2.021 0.625 -10.3 -7.8 -0.6
O -1.041 -2.891 1.016 -0.3 -0.2 3.4
S 0.068 -1.940 -1.183 52.6 59.9 -15.1
C -1.486 -2.050 -1.932 -121.4 -408.8 169.0
O 0.885 -3.077 -1.486 -15.8 0.1 1.2
O 0.550 -0.613 -1.461 32.2 8.8 18.1
H 2.486 2.681 0.445 0.9 1.0 0.5
H 1.865 1.257 -0.421 0.0 0.7 2.4
H 2.687 1.087 1.151 -0.2 0.2 0.3
H -0.055 4.018 0.280 -1.1 -2.0 -0.3
H -1.523 3.081 0.587 -1.9 0.0 0.0
H -0.443 2.606 -0.737 -0.2 -0.1 -0.2
H 0.185 -1.144 2.489 -0.3 -0.9 -0.4
H 1.369 -0.839 1.192 1.3 0.6 0.2
H -2.150 -1.317 -1.574 -49.9 113.0 21.6
H -1.927 -3.101 -1.575 87.1 207.6 -70.2
H -1.375 -2.128 -2.975 24.8 27.7 -121.9

# C[C@H](NC(F)(F)F)C(=O)O

Energy above the relaxed shape: 527.2 kJ/mol

16
positions, forces
C -1.014 0.607 1.358 566.4 801.2 35.9
C -0.187 -0.183 0.466 -133.4 444.9 -557.8
N 0.897 0.759 -0.264 357.3 -978.3 1502.5
C 2.012 0.164 -0.578 240.3 -499.1 -205.1
F 2.760 -0.579 0.440 -182.6 274.2 -191.4
F 1.736 -1.035 -1.477 46.0 163.8 123.6
F 2.770 0.929 -1.343 39.5 -32.6 90.6
C -1.199 -0.660 -0.658 1006.8 1493.9 -306.6
O -1.274 0.124 -1.632 -72.9 -191.5 112.8
O -1.777 -1.607 -0.430 -529.5 -1126.9 523.2
H -1.700 0.128 1.787 -548.3 -396.0 308.3
H -1.473 1.615 0.913 106.5 -231.7 54.3
H -0.315 1.005 2.283 -157.7 -80.2 -212.2
H 0.301 -0.917 0.877 256.6 -387.5 228.1
H 0.540 1.200 -0.848 -697.2 888.5 -1179.8
H -2.283 -1.793 -1.149 -298.2 -142.6 -326.0